Conformers (computed, gas phase, atoms numbered as in the SMILES, hydrogens last, ±0.4 kJ/mol)

FC(F)(F)O[C@@H]1CCC[C@H]2CCCC[C@@H]2[C@@H]1Oc1cnns1:

conformer	shape	ΔE (kJ/mol)
1	F1-C2-O5-C6 -178°; C2-O5-C6-C7 -127°; C15-C16-O17-C18 132°; C16-O17-C18-C19 -179°; C9 on C10 equatorial; C16 on C15 equatorial	0.00
2	F1-C2-O5-C6 62°; C2-O5-C6-C7 -129°; C15-C16-O17-C18 137°; C16-O17-C18-C19 172°; C9 on C10 equatorial; C16 on C15 equatorial	0.08
3	F1-C2-O5-C6 -178°; C2-O5-C6-C7 -126°; C15-C16-O17-C18 98°; C16-O17-C18-C19 -166°; C9 on C10 equatorial; C16 on C15 equatorial	0.56
4	F1-C2-O5-C6 62°; C2-O5-C6-C7 -133°; C15-C16-O17-C18 120°; C16-O17-C18-C19 -173°; C9 on C10 equatorial; C16 on C15 equatorial	2.63
5	F1-C2-O5-C6 -160°; C2-O5-C6-C7 -65°; C15-C16-O17-C18 99°; C16-O17-C18-C19 -173°; C9 on C10 equatorial; C16 on C15 equatorial	6.58

FC(F)(F)O[C@@H]1CCC[C@@H]2CCO[C@H]21:

conformer	shape	ΔE (kJ/mol)
1	F1-C2-O5-C6 58°; C2-O5-C6-C7 -106°; O5 on C6 equatorial; C11 on C10 equatorial; O13 on C14 equatorial	0.00
2	F1-C2-O5-C6 154°; C2-O5-C6-C7 -168°; O5 on C6 equatorial; C11 on C10 equatorial; O13 on C14 equatorial	6.49
3	F1-C2-O5-C6 47°; C2-O5-C6-C7 44°; O5 on C6 equatorial; C11 on C10 equatorial; O13 on C14 equatorial	12.59
4	F1-C2-O5-C6 70°; C2-O5-C6-C7 81°; O5 on C6 equatorial; C11 on C10 equatorial; O13 on C14 equatorial	13.84
5	F1-C2-O5-C6 175°; C2-O5-C6-C7 -100°	19.58

FC(F)(F)O[C@@H]1CCC[C@H]2CCO[C@@H]21:

conformer	shape	ΔE (kJ/mol)
1	F1-C2-O5-C6 177°; C2-O5-C6-C7 -106°; O5 on C6 axial; C11 on C10 equatorial; O13 on C14 equatorial	0.00
2	F1-C2-O5-C6 -93°; C2-O5-C6-C7 -168°; O5 on C6 axial; C11 on C10 equatorial; O13 on C14 equatorial	5.12
3	F1-C2-O5-C6 57°; C2-O5-C6-C7 -98°	27.25
4	F1-C2-O5-C6 13°; C2-O5-C6-C7 -159°	31.78

FC(F)(F)O[C@@H]1CCC[C@H]2CCO[C@H]21:

conformer	shape	ΔE (kJ/mol)
1	F1-C2-O5-C6 61°; C2-O5-C6-C7 -124°; O5 on C6 axial; C11 on C10 equatorial; O13 on C14 axial	0.00
2	F1-C2-O5-C6 -163°; C2-O5-C6-C7 -70°; O5 on C6 axial; C11 on C10 equatorial; O13 on C14 axial	3.55
3	F1-C2-O5-C6 -85°; C2-O5-C6-C7 -170°; O5 on C6 axial; C11 on C10 equatorial; O13 on C14 axial	5.98
4	F1-C2-O5-C6 57°; C2-O5-C6-C7 -102°	14.37

FC(F)(F)O[C@@H]1CCC[C@@H]2CCS[C@@H]21:

conformer	shape	ΔE (kJ/mol)
1	F1-C2-O5-C6 -177°; C2-O5-C6-C7 -133°; O5 on C6 equatorial; C11 on C10 equatorial; S13 on C14 axial	0.00
2	F1-C2-O5-C6 79°; C2-O5-C6-C7 -64°; O5 on C6 equatorial; C11 on C10 equatorial; S13 on C14 axial	3.83
3	F1-C2-O5-C6 -62°; C2-O5-C6-C7 -102°	16.57
4	F1-C2-O5-C6 57°; C2-O5-C6-C7 -105°	22.08
5	F1-C2-O5-C6 178°; C2-O5-C6-C7 -105°	22.69

FC(F)(F)O[C@@H]1CCC[C@@H]2CCS[C@H]21:

conformer	shape	ΔE (kJ/mol)
1	F1-C2-O5-C6 57°; C2-O5-C6-C7 -101°; O5 on C6 equatorial; C11 on C10 equatorial; S13 on C14 equatorial	0.00
2	F1-C2-O5-C6 -42°; C2-O5-C6-C7 -70°; O5 on C6 equatorial; C11 on C10 equatorial; S13 on C14 equatorial	2.82
3	F1-C2-O5-C6 167°; C2-O5-C6-C7 45°; O5 on C6 equatorial; C11 on C10 equatorial; S13 on C14 equatorial	11.24
4	F1-C2-O5-C6 -64°; C2-O5-C6-C7 -99°	21.29